Computed acidities (isolated molecules, 298.15 K, ±2 kJ/mol)

COCCCCc1ccc(N)cc1:

ion formed             atom  deprotonation enthalpy (kJ/mol)
COCCCCc1ccc([NH-])cc1  N     1529

COCCCNC(C)=O:

ion formed         atom  deprotonation enthalpy (kJ/mol)
COCCC[N-]C(C)=O    N     1503
[CH2-]C(=O)NCCCOC  C     1575